Enthalpies of isomers (computed, isolated molecules, 298.15 K)

C9H8O (±0.5 kcal/mol):

isomer: ΔH relative to the lowest isomer listed (kcal/mol)
C#Cc1cccc(CO)c1: 27.2
C#Cc1cocc1C1CC1: 59.8
C=Cc1ccc(C=O)cc1: 0.0

C7H12ClNO2S (±0.2 kcal/mol):

CO[C@]12CCCS[C@@]1(Cl)OCN2: 0.0
CO[C@]12CCCS[C@]1(Cl)OCN2: 0.8

C7H11NO (±0.4 kcal/mol):

C=NC(=O)CC1CCC1: 27.9
CCCC(=O)CCC#N: 0.0
C#CCCN(C)C(C)=O: 31.9
CC#CCC(=O)CCN: 36.0
CC#CCC(=O)N(C)C: 31.7
C/C=N/C(=O)CC1CC1: 24.0
CC(=O)/N=C/C1CCC1: 21.5
C#CCC(=O)N(C)CC: 34.2
CC(C)CC(=O)CC#N: 1.3
CC#CCN(C)C(C)=O: 30.3
C#CCCC(=O)N(C)C: 33.9
C#CCN(C)C(=O)CC: 34.9